Electron affinities of radicals, computed (isolated molecules, 298.15 K, ±2 kJ/mol):

| radical | anion | electron affinity (kJ/mol) |
| --- | --- | --- |
| [C]#CC1CCOC1CO | [C-]#CC1CCOC1CO | 328 |
| C#CC1CCOC1C[O] | C#CC1CCOC1C[O-] | 216 |
| [C]#CC1CCSC1N | [C-]#CC1CCSC1N | 317 |
| [C]#CC1CCSCS1 | [C-]#CC1CCSCS1 | 327 |